**Conformers of C=CC(C=C)S/C=C\C(F)(F)F (computed, gas phase, atoms numbered as in the SMILES, hydrogens last, from a machine-learned potential, ±0.1 kcal/mol)**

| conformer | shape | ΔE (kcal/mol) |
| --- | --- | --- |
| 1 | C1-C2-C3-C4 122°; C2-C3-C4-C5 -7°; C2-C3-S6-C7 66°; C3-S6-C7-C8 177°; C7-C8-C9-F10 3° | 0.00 |
| 2 | C1-C2-C3-C4 -129°; C2-C3-C4-C5 15°; C2-C3-S6-C7 -71°; C3-S6-C7-C8 174°; C7-C8-C9-F10 -112° | 0.18 |
| 3 | C1-C2-C3-C4 2°; C2-C3-C4-C5 -117°; C2-C3-S6-C7 -57°; C3-S6-C7-C8 -173°; C7-C8-C9-F10 -5° | 0.44 |
| 4 | C1-C2-C3-C4 3°; C2-C3-C4-C5 -116°; C2-C3-S6-C7 -59°; C3-S6-C7-C8 -171°; C7-C8-C9-F10 -12° | 0.44 |